Conformers (calculated, isolated molecules, atoms numbered as in the SMILES, hydrogens last, ±0.4 kJ/mol):

C=C[C@@H](OC/C=C\O)C(C)=O

conformer	shape	relative energy (kJ/mol)
1	C1-C2-C3-O4 130°; C2-C3-O4-C5 -162°; C3-O4-C5-C6 -165°; O4-C5-C6-C7 66°; C6-C7-O8-H20 -7°; hydrogen bond O8-H···O11 1.91 Å	0.0
2	C1-C2-C3-O4 -9°; C2-C3-O4-C5 -165°; C3-O4-C5-C6 73°; O4-C5-C6-C7 31°; C6-C7-O8-H20 -7°; hydrogen bond O8-H···O4 1.93 Å	1.3
3	C1-C2-C3-O4 138°; C2-C3-O4-C5 -168°; C3-O4-C5-C6 -174°; O4-C5-C6-C7 -5°; C6-C7-O8-H20 0°; hydrogen bond O8-H···O4 1.85 Å	6.2
4	C1-C2-C3-O4 116°; C2-C3-O4-C5 -73°; C3-O4-C5-C6 179°; O4-C5-C6-C7 -20°; C6-C7-O8-H20 4°; hydrogen bond O8-H···O4 1.86 Å	8.2
5	C1-C2-C3-O4 127°; C2-C3-O4-C5 -166°; C3-O4-C5-C6 178°; O4-C5-C6-C7 5°; C6-C7-O8-H20 0°; hydrogen bond O8-H···O4 1.85 Å	11.1

O=C(c1ccnn1C(=O)c1c[nH]nn1)N(/C=N/O)C1CC1

conformer	shape	relative energy (kJ/mol)
1	O1-C2-C3-C4 60°; N6-N7-C8-O9 -170°; N7-C8-C10-C11 -9°; O1-C2-N15-C16 12°; C2-N15-C16-N17 169°	0.0
2	O1-C2-C3-C4 -133°; N6-N7-C8-O9 35°; N7-C8-C10-C11 -165°; O1-C2-N15-C16 11°; C2-N15-C16-N17 176°	1.0
3	O1-C2-C3-C4 -102°; N6-N7-C8-O9 -160°; N7-C8-C10-C11 7°; O1-C2-N15-C16 8°; C2-N15-C16-N17 171°	1.3
4	O1-C2-C3-C4 70°; N6-N7-C8-O9 -173°; N7-C8-C10-C11 2°; O1-C2-N15-C16 -167°; C2-N15-C16-N17 172°	4.4

C=CO[C@@H](/C=C/CCO)[S@@](C)=O

conformer	shape	relative energy (kJ/mol)
1	C1-C2-O3-C4 170°; C2-O3-C4-C5 70°; O3-C4-C5-C6 -151°; C5-C6-C7-C8 101°; C6-C7-C8-O9 -62°; hydrogen bond O9-H···O12 1.99 Å	0.0
2	C1-C2-O3-C4 168°; C2-O3-C4-C5 -51°; O3-C4-C5-C6 -147°; C5-C6-C7-C8 102°; C6-C7-C8-O9 -62°; hydrogen bond O9-H···O12 1.97 Å	2.5
3	C1-C2-O3-C4 -176°; C2-O3-C4-C5 162°; O3-C4-C5-C6 7°; C5-C6-C7-C8 -111°; C6-C7-C8-O9 60°	10.5
4	C1-C2-O3-C4 -173°; C2-O3-C4-C5 162°; O3-C4-C5-C6 -167°; C5-C6-C7-C8 107°; C6-C7-C8-O9 -63°	12.8
5	C1-C2-O3-C4 -177°; C2-O3-C4-C5 162°; O3-C4-C5-C6 6°; C5-C6-C7-C8 124°; C6-C7-C8-O9 64°	13.5

C=CO[C@@H](/C=C/CCO)[S@](C)=O

conformer	shape	relative energy (kJ/mol)
1	C1-C2-O3-C4 5°; C2-O3-C4-C5 158°; O3-C4-C5-C6 -161°; C5-C6-C7-C8 105°; C6-C7-C8-O9 -69°	0.0
2	C1-C2-O3-C4 -2°; C2-O3-C4-C5 76°; O3-C4-C5-C6 -163°; C5-C6-C7-C8 -14°; C6-C7-C8-O9 -66°	3.3
3	C1-C2-O3-C4 7°; C2-O3-C4-C5 156°; O3-C4-C5-C6 -3°; C5-C6-C7-C8 121°; C6-C7-C8-O9 64°	3.7
4	C1-C2-O3-C4 -169°; C2-O3-C4-C5 85°; O3-C4-C5-C6 3°; C5-C6-C7-C8 108°; C6-C7-C8-O9 -64°	4.7
5	C1-C2-O3-C4 168°; C2-O3-C4-C5 162°; O3-C4-C5-C6 -3°; C5-C6-C7-C8 13°; C6-C7-C8-O9 67°	7.1

C=CO[C@@H](/C=C\CCO)[S@@](C)=O

conformer	shape	relative energy (kJ/mol)
1	C1-C2-O3-C4 -4°; C2-O3-C4-C5 81°; O3-C4-C5-C6 -138°; C5-C6-C7-C8 -84°; C6-C7-C8-O9 75°; hydrogen bond O9-H···O12 1.77 Å	0.0
2	C1-C2-O3-C4 -2°; C2-O3-C4-C5 78°; O3-C4-C5-C6 -156°; C5-C6-C7-C8 -123°; C6-C7-C8-O9 52°; hydrogen bond O9-H···O12 1.87 Å	6.7
3	C1-C2-O3-C4 -3°; C2-O3-C4-C5 75°; O3-C4-C5-C6 41°; C5-C6-C7-C8 123°; C6-C7-C8-O9 -55°; hydrogen bond O9-H···O12 1.85 Å	13.7
4	C1-C2-O3-C4 166°; C2-O3-C4-C5 136°; O3-C4-C5-C6 -159°; C5-C6-C7-C8 27°; C6-C7-C8-O9 -77°; hydrogen bond O9-H···O12 1.81 Å	21.6

COCC[C@@](O)(CCl)OC

conformer	shape	relative energy (kJ/mol)
1	C1-O2-C3-C4 176°; O2-C3-C4-C5 -63°; C3-C4-C5-O6 65°; C4-C5-O6-H18 -35°; C4-C5-C7-Cl8 -56°; hydrogen bond O6-H···O2 1.87 Å	0.0
2	C1-O2-C3-C4 -176°; O2-C3-C4-C5 69°; C3-C4-C5-O6 -21°; C4-C5-O6-H18 -29°; C4-C5-C7-Cl8 -54°; hydrogen bond O6-H···O2 1.89 Å	9.9
3	C1-O2-C3-C4 -179°; O2-C3-C4-C5 -72°; C3-C4-C5-O6 -49°; C4-C5-O6-H18 -58°; C4-C5-C7-Cl8 65°	11.5
4	C1-O2-C3-C4 -179°; O2-C3-C4-C5 69°; C3-C4-C5-O6 173°; C4-C5-O6-H18 153°; C4-C5-C7-Cl8 -156°	12.8
5	C1-O2-C3-C4 179°; O2-C3-C4-C5 -75°; C3-C4-C5-O6 -57°; C4-C5-O6-H18 -175°; C4-C5-C7-Cl8 180°	14.3